# Interaction energies of dimethyl ether (COC) and chloroform (ClC(Cl)Cl), C···Cl, computed (gas phase, molecules kept rigid in the shapes that they have in contact, zero with the same shapes far apart, from a machine-learned potential, ±0.4 kJ/mol)

distance (Å): energy (kJ/mol)
3.36: -8
3.56: -20
3.76: -23
3.96: -21
4.16: -18
4.46: -14
4.76: -10
5.26: -6
5.76: -4
6.76: -2
7.76: -1
9.76: 0